# Computed electron affinities of radicals (isolated molecules, 298.15 K, machine-learned potential, ±1.9 kJ/mol)

radical: anion; electron affinity (kJ/mol)
CP(C)C(=O)[C]1CO1: CP(C)C(=O)[C-]1CO1; 184
[CH2]C(=O)C1COOO1: [CH2-]C(=O)C1COOO1; 228
C=C[C](C=O)B(O)O: C=C[C-](C=O)B(O)O; 250
O=S(=O)(O)[CH]C(F)F: O=S(=O)(O)[CH-]C(F)F; 305
C=CC(C=O)B([O])O: C=CC(C=O)B([O-])O; 333
[O]S(=O)(=O)CC(F)F: O=S(=O)([O-])CC(F)F; 478